**Binding of pairs of molecules (computed, isolated molecules, best geometry found, against the relaxed molecules far apart, machine-learned potential, ±0.004 eV)**

pair: binding energy (eV)
- CCO (ethanol) with CC(C)(C)C (neopentane): 0.099